# Calculated geometry (gas phase, Å, at the energy minimum)

## CN(C)c1n[nH]c(C(=O)O)n1, C5H8N4O2

19
C5H8N4O2
N -1.1073 1.0176 0.2968
H -0.8081 1.4513 -1.7193
H 1.7829 -1.8527 1.7840
C 2.8128 -1.5481 -0.8077
N 0.1989 -0.5574 1.4950
H -1.6119 0.9116 2.3158
C -0.0746 0.1265 0.3806
H -2.2438 0.4603 -1.4050
H -2.2402 2.1843 -0.9844
H -2.7392 1.8139 1.2895
H -2.7246 0.0375 1.2542
O 2.9446 -1.1336 -2.0695
C -2.1028 0.9343 1.3482
H 2.2207 -0.5147 -2.2518
C -1.6290 1.2862 -1.0299
N 1.3188 -1.2315 1.1450
N 0.7933 -0.1031 -0.6480
O 3.5607 -2.3240 -0.2799
C 1.6485 -0.9584 -0.1137

Rotational constants (GHz): 2.844, 0.652, 0.536

## CN(C)c1n[nH]c(OC(=O)N2CO[C@]34CCCC[C@H]3CCO[C@H]24)n1, C15H23N5O4

47
C15H23N5O4
H -2.0645 3.8963 2.1812
N 4.7023 -1.2910 -1.0366
O -1.9884 0.8855 -1.9948
C -2.1158 1.8276 1.5958
H 6.8380 -2.5068 -1.3058
H -2.7526 1.5434 2.4367
H -4.5884 1.0018 0.7352
C 0.7099 -0.1107 -0.6850
H -5.0770 2.9186 -0.7251
H -4.8090 -0.5288 -0.9785
C -2.2947 3.3120 1.2901
H -2.6454 -1.0447 -1.6814
H 7.5051 -3.6474 -0.1230
C -3.9092 1.2385 -0.0885
H 5.7301 -3.0658 2.2564
C 2.6381 -1.4148 -0.2876
C -2.5073 0.9396 0.4197
C -4.0525 2.7308 -0.3993
C -1.4582 1.0041 -0.7083
C -3.7112 3.5962 0.8073
N -0.5912 -0.1003 -0.3372
H -3.4028 2.9877 -1.2403
H -4.4173 3.3836 1.6154
H -1.1821 -1.9662 0.4880
H -1.5836 3.6248 0.5210
H -0.8863 1.9281 -0.7143
O 1.2628 0.6752 -1.4147
N 5.5089 -3.1759 0.1498
C 4.5184 -2.2834 -0.1773
O -2.4888 -0.4440 0.8167
H -3.8208 4.6520 0.5579
C -3.0196 -0.0945 -2.0687
C 5.4255 -3.7685 1.4712
C -1.1704 -0.9075 0.7363
H 4.4061 -4.0849 1.6635
H 3.2246 0.0589 -1.6631
N 3.4474 -0.7464 -1.1069
C -4.2602 0.3557 -1.2999
O 1.3208 -1.1753 -0.0736
H 6.0834 -4.6343 1.5052
H -0.6197 -0.7546 1.6686
H -1.0834 1.6171 1.8874
C 6.8454 -2.7932 -0.2587
N 3.2499 -2.3937 0.3275
H 7.2297 -1.9491 0.3253
H -3.2296 -0.2192 -3.1273
H -4.9161 0.9235 -1.9607

Rotational constants (GHz): 0.719, 0.095, 0.094

## CN(C)c1n[nH]c(OC(=O)N2CO[C@]34CCCC[C@@H]3CCO[C@H]24)n1, C15H23N5O4

47
C15H23N5O4
C 2.3934 2.6129 -3.4301
H 0.0169 -1.8792 3.1993
O -1.6655 0.9606 -2.1283
C -1.0397 -1.6419 3.0393
C 4.5994 3.3561 -2.8647
O -2.5687 -1.1784 1.2600
H -1.6043 -5.0237 1.0851
H 5.5752 3.4348 -3.3395
H -2.9398 -2.4909 3.5378
C 0.9925 1.6302 -2.2590
H -2.2394 -4.8644 3.4972
H -1.8252 1.1863 2.1125
N 3.6118 3.0551 -3.8842
H 2.9160 3.6279 -5.7620
N -1.2379 -0.0191 -0.1334
H -2.3877 -0.1899 3.8924
C -2.5837 -0.5625 0.0025
C -1.3274 -0.2659 3.6486
H 4.3828 4.2995 -2.3490
H -0.7702 -0.1734 4.5808
N 1.2644 2.8102 -4.0962
O 0.0800 0.4616 1.7958
H -1.6954 -2.7663 4.7476
C 3.5553 4.0102 -4.9721
N 0.3597 2.1412 -3.3140
O 0.4412 0.9211 -1.2437
C -1.8848 -2.7427 3.6727
N 2.2737 1.8920 -2.2726
H -0.6176 2.0758 -3.5324
H -1.1327 -2.9206 -0.1799
H 0.5647 -0.9183 0.4527
C -1.8284 -4.0568 1.5363
C -0.9547 0.8659 2.6896
H 4.6205 2.5564 -2.1325
H -3.3377 0.2218 -0.0024
H -2.8791 -3.8399 1.3330
H 0.0944 -3.2194 1.0411
C -0.3434 -0.5195 0.8970
H -0.5610 1.7298 3.2171
H -2.7888 -1.2712 -0.8059
C -0.9624 -2.9767 0.8986
C -0.8941 0.6494 -1.2482
C -1.6037 -4.1030 3.0443
C -1.2229 -1.6142 1.5306
H -0.5678 -4.3914 3.2471
H 3.1597 4.9803 -4.6495
H 4.5622 4.1500 -5.3594

Rotational constants (GHz): 0.645, 0.101, 0.097

## CN(C)c1n[nH]c(OC(=O)N2CO[C@]34CCCC[C@@H]3CCO[C@@H]24)n1, C15H23N5O4

47
C15H23N5O4
H 5.1904 -1.5513 2.0799
H 3.4176 0.2777 -0.8804
C 4.7397 -1.1968 0.0015
H 3.5637 0.4421 0.8576
H -2.2918 1.1354 -3.3421
O -1.1858 0.6909 -0.8378
N -3.2315 1.6736 -0.3745
H -4.7286 2.6811 1.2753
C -5.3227 3.2851 0.5982
O 2.1931 -2.0760 -0.8682
C 0.4277 -0.6880 2.4474
C 3.5949 -2.8838 1.5753
C 1.6364 -1.2304 -1.8687
N 0.8282 -0.2101 -1.1385
H 0.7742 -0.1208 3.3076
H 4.6755 -1.7981 -0.9062
H 5.6380 -0.5849 -0.0863
H 2.9566 -1.0042 2.2323
N -5.4084 2.6254 -0.6912
N -4.0033 1.9980 -2.4925
C 0.8947 -0.6615 0.2416
H -7.2199 3.4902 -1.1933
H -0.6480 -0.8504 2.5384
H -6.3280 3.3925 1.0002
H -5.8254 4.2374 -2.0047
H 2.4137 -0.7388 -2.4527
H -4.8667 4.2795 0.5223
C 2.5092 -1.8253 1.6612
C -4.2321 2.1249 -1.1928
H 0.2122 -1.5158 0.3169
C -6.2571 3.2912 -1.6587
H 3.7204 -3.4004 2.5282
H 3.3423 -3.6300 0.8203
C 4.8874 -2.1381 1.2080
C -0.2998 0.2190 -1.7553
H -6.4010 2.6479 -2.5215
C -2.3597 1.2341 -1.2448
N -2.7732 1.3958 -2.5010
H 1.0011 -1.8240 -2.5212
H 1.3476 -2.3958 3.3863
H 0.5703 -2.8068 1.8713
O -0.4796 0.2017 -2.9511
H 5.6943 -2.8444 1.0096
C 1.1764 -2.0484 2.3665
C 2.3014 -1.2030 0.2800
O 0.6554 0.1893 1.3088
C 3.5000 -0.2856 0.0486

Rotational constants (GHz): 0.673, 0.105, 0.095

## CN(C)c1n[nH]nc1CNCO, C6H13N5O

25
C6H13N5O
C 0.0780 0.5826 -0.7896
C 0.6587 1.4978 2.8014
C 0.0390 1.0594 0.5417
H -0.1481 -1.0117 2.4433
H -0.3330 1.3731 3.2508
N 0.3153 -1.7931 -1.3450
H -1.3345 -2.8929 -1.8889
O -1.2426 -1.3007 -3.1245
H 1.8924 -0.4901 -0.9476
H 1.4145 1.2067 3.5278
H -1.3113 -0.3453 -3.0226
N 0.8296 0.6771 1.6149
C 0.7830 -0.7477 1.9255
H 1.6216 -0.9927 2.5747
C -1.0434 -1.8473 -1.8332
H -1.6866 -1.3396 -1.1137
C 0.9206 -0.4601 -1.4405
H 1.0774 -0.1531 -2.4779
N -0.8171 1.2734 -1.4974
N -1.3401 2.1103 -0.6223
H 0.7893 2.5459 2.5480
H 0.8843 -2.4393 -1.8765
H -2.0246 2.7942 -0.8845
N -0.8686 2.0343 0.6183
H 0.8466 -1.3414 1.0178

Rotational constants (GHz): 1.541, 0.689, 0.527

## CN(C)c1nc(C(C)(C)C)c(F)c(CN2CCC(Cl)CC2)c1CO, C18H29ClFN3O

53
C18H29ClFN3O
C 4.3701 -0.3802 0.6161
H 2.5453 -2.1072 -4.0678
N 1.3819 -0.7370 -3.0394
C -1.3184 0.1295 -2.3965
H 1.9926 0.0029 3.0882
C 2.5382 -1.6245 -3.0920
C -1.6486 1.4516 0.2540
H 0.6067 0.9394 -4.0510
C 3.5969 1.7449 1.6461
H -4.5648 -0.3448 3.1654
H -4.1969 1.5832 -0.0527
C -0.3254 0.8782 -0.1881
H 4.4613 1.7159 2.3106
H 4.1270 -1.4056 0.3430
Cl -5.7215 -2.2599 2.5131
C -3.9211 0.9975 0.8252
H 5.2067 -0.3931 1.3157
H -0.4245 -1.3267 -3.2717
H 3.6756 -0.5108 3.2124
C 1.9969 0.3488 0.3293
H 2.3767 0.9191 -3.9217
C -4.5422 -0.9353 2.2493
F 0.6025 1.4593 1.8880
C 3.1846 0.3138 1.2807
H -1.4878 2.1368 1.0965
H -1.3043 0.9457 -3.1318
H 2.4526 -2.3823 -2.3185
H -3.8917 1.6895 1.6856
H 4.6783 0.1398 -0.2889
C -3.1541 -1.4994 2.0281
C 0.7674 0.9025 0.6678
N -2.6101 0.4072 0.5908
C 1.4848 0.2991 -4.0683
C -2.1819 -0.3616 1.7536
C 1.1309 -0.1850 -1.7492
H 1.5440 -0.1769 -5.0452
C -4.9643 -0.0831 1.0702
H -1.1909 -0.7698 1.5581
H 3.8766 2.3014 0.7511
C 2.8119 -0.4654 2.5480
H -2.2444 0.2057 -1.8331
H -2.1015 0.2882 2.6426
O -1.3457 -1.1257 -3.0393
H -5.0475 -0.7153 0.1853
C -0.1545 0.2863 -1.4411
H -2.8321 -2.0651 2.9018
H -2.0715 2.0389 -0.5623
H 3.4805 -1.0898 -2.9461
H 2.5249 -1.4874 2.2978
H -3.1739 -2.1741 1.1715
N 2.1451 -0.1702 -0.8923
H -5.9372 0.3697 1.2594
H 2.7970 2.2811 2.1516

Rotational constants (GHz): 0.310, 0.125, 0.103